Calculated bonds broken and formed (isolated molecules, 298.15 K, bond dissociation enthalpies in kJ/mol, from a machine-learned potential, ±2 kJ/mol)

O=CC=CC(O)CF + bromine, BrBr → O=CC=CBr + OC(Br)CF; broken C-C in O=CC=CC(O)CF 412, Br-Br in bromine, BrBr 192; formed C-Br in O=CC=CBr 335, C-Br in OC(Br)CF 281; ΔH 604 - 616 = -12 kJ/mol

O=CC=CC(O)Cl + chloromethane, CCl → CC=CC=O + OC(Cl)Cl; broken C-C in O=CC=CC(O)Cl 410, C-Cl in chloromethane, CCl 350; formed C-C in CC=CC=O 434, C-Cl in OC(Cl)Cl 331; ΔH 760 - 765 = -5 kJ/mol